# Geometry and vibrations, calculated (isolated molecules, Å, at the energy minimum)

## C=C(C)[C@@H]1C[C@@H]1c1ccc(C#N)cc1, C13H13N

27
C=C(C)[C@@H]1C[C@@H]1c1ccc(C#N)cc1 C13H13N
H -0.68 -2.68 0.69
H -1.29 -2.15 3.02
C -1.13 0.66 0.38
C 2.55 0.04 -0.27
H -0.55 -2.08 -1.59
H -0.86 -0.54 -3.49
C -0.43 -1.03 -1.37
N -2.16 0.50 5.10
H 0.86 2.30 -2.30
C -1.52 -0.05 2.65
H 3.16 0.82 0.19
C 0.81 -0.40 -2.03
C 1.53 1.91 -1.55
H 1.98 -0.47 0.51
C -0.56 -0.10 -2.55
H 1.40 -1.11 -2.60
H -0.96 0.88 -2.37
C 1.62 0.60 -1.30
C -0.90 -1.66 0.97
H -1.70 1.98 1.98
C -1.47 0.96 1.69
H 3.22 -0.70 -0.72
C -0.84 -0.65 -0.00
C -1.88 0.26 4.00
H -1.10 1.46 -0.35
C -1.24 -1.37 2.28
H 2.14 2.62 -1.00

Vibrational wavenumbers, cm⁻¹: 37, 51, 78, 108, 132, 186, 192, 221, 266, 321, 364, 389, 410, 445, 479, 524, 549, 553, 599, 652, 676, 701, 745, 785, 805, 844, 847, 855, 919, 925, 936, 972, 985, 994, 1020, 1039, 1058, 1073, 1076, 1123, 1133, 1136, 1191, 1203, 1228, 1242, 1273, 1320, 1342, 1404, 1409, 1429, 1446, 1451, 1487, 1498, 1503, 1552, 1607, 1660, 1703, 2278, 3026, 3087, 3129, 3138, 3146, 3151, 3166, 3181, 3201, 3207, 3219, 3234, 3240
Zero-point energy: 139.5 kcal/mol
Entropy at 298.15 K (vibrations below 60 cm^-1 counted as 60): 469.5 J/(mol K)
Rotational constants (GHz): 1.435, 0.392, 0.367

## C=C(C)[C@@H]1C[C@H]1c1ccc(C#N)cc1, C13H13N

27
C=C(C)[C@@H]1C[C@H]1c1ccc(C#N)cc1 C13H13N
H 1.69 3.04 -0.16
C -1.00 0.22 -1.88
H -1.48 2.79 -2.77
C 0.70 -1.75 -0.21
H -1.06 4.34 -1.86
H 0.47 4.31 -0.03
H 0.33 2.83 0.93
C 0.63 3.23 -0.04
N 1.77 -5.09 3.11
C -0.15 2.58 -1.14
H -1.65 0.74 0.16
C -0.94 3.27 -1.97
C 0.01 1.11 -1.24
C 1.23 -2.81 0.49
H -1.51 -0.61 2.09
C -0.22 -2.29 2.36
C 1.32 -4.20 2.52
C 0.77 -3.09 1.79
H 1.99 -3.44 0.05
H 1.06 -1.55 -1.21
C -0.87 0.22 -0.37
H -0.57 -2.51 3.36
C -0.74 -1.23 1.64
H -0.65 -0.65 -2.40
H 1.04 0.78 -1.29
H -1.89 0.67 -2.28
C -0.29 -0.93 0.35

Vibrational wavenumbers, cm⁻¹: 38, 46, 59, 106, 127, 164, 188, 206, 257, 311, 361, 392, 409, 468, 478, 512, 531, 552, 562, 654, 687, 715, 737, 788, 813, 845, 850, 903, 917, 924, 950, 974, 979, 987, 1035, 1040, 1050, 1070, 1077, 1107, 1130, 1143, 1198, 1211, 1227, 1247, 1270, 1312, 1337, 1373, 1413, 1437, 1446, 1458, 1488, 1500, 1506, 1552, 1608, 1660, 1704, 2279, 3029, 3089, 3130, 3134, 3148, 3151, 3164, 3183, 3184, 3208, 3209, 3237, 3240
Zero-point energy: 139.3 kcal/mol
Entropy at 298.15 K (vibrations below 60 cm^-1 counted as 60): 475.1 J/(mol K)
Rotational constants (GHz): 2.171, 0.285, 0.278

## C=C(C)[C@@H]1C[C@@H]1c1ccncc1, C11H13N

25
C=C(C)[C@@H]1C[C@@H]1c1ccncc1 C11H13N
C 0.34 -0.92 0.73
C -1.42 2.11 -0.79
H -1.00 3.10 -0.90
H -0.70 -2.33 -0.53
C 2.58 -1.29 1.51
C 1.52 -1.66 0.70
C 0.48 1.14 -2.07
H 0.80 2.18 -2.17
C 0.29 0.16 1.60
H -2.34 -0.06 0.78
C -0.78 -1.31 -0.17
C 1.41 0.45 2.38
C -1.36 -0.33 -1.19
H 0.37 0.71 -3.07
H 1.62 -2.51 0.04
H 3.50 -1.86 1.50
H -2.35 2.01 -0.25
H 1.39 1.29 3.06
H 1.26 0.58 -1.56
H -0.59 0.78 1.69
H -1.59 -0.80 -2.14
C -0.81 1.04 -1.31
N 2.55 -0.25 2.35
C -2.17 -0.77 -0.02
H -2.99 -1.46 -0.18

Vibrational wavenumbers, cm⁻¹: 39, 62, 90, 160, 188, 204, 261, 330, 379, 390, 394, 487, 519, 547, 626, 677, 701, 750, 766, 783, 835, 848, 877, 918, 926, 939, 977, 995, 1001, 1009, 1022, 1058, 1072, 1075, 1094, 1117, 1127, 1134, 1196, 1233, 1247, 1268, 1287, 1359, 1405, 1415, 1430, 1447, 1450, 1487, 1498, 1502, 1537, 1604, 1649, 1703, 3027, 3088, 3128, 3138, 3145, 3150, 3167, 3169, 3171, 3188, 3215, 3234, 3240
Zero-point energy: 133.2 kcal/mol
Entropy at 298.15 K (vibrations below 60 cm^-1 counted as 60): 429.9 J/(mol K)
Rotational constants (GHz): 1.623, 0.673, 0.626

## C=C[C@@H]1C[C@@H]1B(O)O, C5H9BO2

17
C=C[C@@H]1C[C@@H]1B(O)O C5H9BO2
H -0.98 1.14 -0.70
H -1.44 2.12 1.98
O -1.01 0.74 -1.57
C -0.71 0.22 1.43
H 0.34 2.05 1.48
O -0.47 -1.18 -2.79
H -1.67 -0.26 1.63
H 0.85 -2.08 -0.66
C -0.60 1.53 1.64
C 0.37 -0.68 0.97
H 1.55 0.88 -0.08
C 1.54 -0.17 0.20
H -1.02 -0.72 -3.43
H 0.58 -1.50 1.65
C 0.52 -1.06 -0.50
H 2.51 -0.59 0.40
B -0.36 -0.46 -1.64

Vibrational wavenumbers, cm⁻¹: 65, 113, 164, 193, 273, 293, 390, 497, 554, 569, 624, 666, 709, 726, 801, 873, 922, 946, 961, 1001, 1031, 1041, 1073, 1079, 1105, 1133, 1144, 1220, 1278, 1328, 1407, 1412, 1455, 1464, 1506, 1682, 3142, 3143, 3149, 3155, 3171, 3234, 3241, 3801, 3853
Zero-point energy: 88.0 kcal/mol
Entropy at 298.15 K (vibrations below 60 cm^-1 counted as 60): 373.2 J/(mol K)
Rotational constants (GHz): 3.399, 1.498, 1.200

## C=C[C@@H]1C[C@@H]1Br, C5H7Br

13
C=C[C@@H]1C[C@@H]1Br C5H7Br
H -0.59 -2.04 0.57
H -1.21 1.17 -0.78
C 0.45 -0.20 -1.29
H -1.01 0.75 1.76
H 0.88 -1.12 -0.93
C -0.81 -1.28 1.31
H -1.07 -1.61 2.30
C 0.95 1.05 -0.66
Br 2.34 0.95 0.65
H 1.06 1.95 -1.25
C -0.77 0.01 1.00
C -0.43 0.56 -0.33
H 0.22 -0.18 -2.35

Vibrational wavenumbers, cm⁻¹: 66, 146, 239, 304, 400, 530, 587, 682, 785, 834, 926, 943, 997, 1014, 1037, 1075, 1107, 1123, 1142, 1216, 1293, 1330, 1402, 1461, 1487, 1693, 3142, 3150, 3150, 3160, 3210, 3243, 3244
Zero-point energy: 65.9 kcal/mol
Entropy at 298.15 K (vibrations below 60 cm^-1 counted as 60): 346.6 J/(mol K)
Rotational constants (GHz): 4.084, 1.496, 1.246